**Calculated reaction enthalpies from bond strengths (gas phase, 298.15 K, bond dissociation enthalpies in kcal/mol, ±0.5 kcal/mol)**

CC(C)(C)C=S + ClCl → CC(C)(C=S)CCl + Cl: ΔH -28.0 kcal/mol
  broken: C-H in CC(C)(C)C=S 101.3, Cl-Cl in ClCl 57.8
  formed: C-Cl in CC(C)(C=S)CCl 84.1, H-Cl in Cl 103.0

CC(=O)Nc1cc(=O)c2ccccc2o1 + S → CS + O=CNc1cc(=O)c2ccccc2o1: ΔH 11.2 kcal/mol
  broken: C-C in CC(=O)Nc1cc(=O)c2ccccc2o1 89.3, S-H in S 90.9
  formed: C-S in CS 74.4, C-H in O=CNc1cc(=O)c2ccccc2o1 94.6